# Effects of one substituent (calculated, isolated molecules, 298.15 K, ±0.019 eV)

## Bond dissociation enthalpy

substituent,molecule,product,bond dissociation enthalpy (eV)
ethyl,CCCCCCF,CC[CH]CCCF + [H],4.292
carbamoyl,NC(=O)CCCCF,NC(=O)[CH]CCCF + [H],4.099
bromo,FCCCCBr,FCCC[CH]Br + [H],4.280
methyl,CCCCCF,C[CH]CCCF + [H],4.281
nitro,O=[N+]([O-])CCCCF,O=[N+]([O-])[CH]CCCF + [H],4.219
2-oxopropyl,CC(=O)CCCCCF,CC(=O)C[CH]CCCF + [H],4.321
aminomethyl,NCCCCCF,NC[CH]CCCF + [H],4.294
dimethylamino,CN(C)CCCCF,CN(C)[CH]CCCF + [H],3.988
dimethylphosphino,CP(C)CCCCF,CP(C)[CH]CCCF + [H],4.141
acetoxy,CC(=O)OCCCCF,CC(=O)O[CH]CCCF + [H],4.259
chloromethyl,FCCCCCCl,FCCC[CH]CCl + [H],4.251
H,CCCCF,[CH2]CCCF + [H],4.399
cyanomethyl,N#CCCCCCF,N#CC[CH]CCCF + [H],4.351
2-hydroxyethyl,OCCCCCCF,OCC[CH]CCCF + [H],4.278
methylthio,CSCCCCF,CS[CH]CCCF + [H],4.032
tert-butyl,CC(C)(C)CCCCF,CC(C)(C)[CH]CCCF + [H],4.313
mercapto,FCCCCS,FCCC[CH]S + [H],4.064
hydroxy,OCCCCF,O[CH]CCCF + [H],4.102
methoxy,COCCCCF,CO[CH]CCCF + [H],4.126
propargyl,C#CCCCCCF,C#CC[CH]CCCF + [H],4.340
methoxymethyl,COCCCCCF,COC[CH]CCCF + [H],4.331
2-thienyl,FCCCCc1cccs1,FCCC[CH]c1cccs1 + [H],3.675
fluoro,FCCCCF,F[CH]CCCF + [H],4.324

substituent,molecule,product,bond dissociation enthalpy (eV)
formyl,NC[SiH2]CC=O,NC[SiH2] + [CH2]C=O,3.651
phenyl,NC[SiH2]Cc1ccccc1,NC[SiH2] + [CH2]c1ccccc1,3.400
methylsulfinyl,CS(=O)C[SiH2]CN,[CH2]S(C)=O + NC[SiH2],3.992
4-nitrophenyl,NC[SiH2]Cc1ccc([N+](=O)[O-])cc1,NC[SiH2] + [CH2]c1ccc([N+](=O)[O-])cc1,3.411
4-methylphenyl,Cc1ccc(C[SiH2]CN)cc1,[CH2]c1ccc(C)cc1 + NC[SiH2],3.386
H,C[SiH2]CN,[CH3] + NC[SiH2],3.934

## Proton affinity

substituent,molecule,product,proton affinity (eV)
acetoxy,CC(=O)OCOC(=O)c1cccc(OC(C)=O)c1,CC(=O)OC[OH+]C(=O)c1cccc(OC(C)=O)c1,8.237
acetyl,CC(=O)COC(=O)c1cccc(OC(C)=O)c1,CC(=O)C[OH+]C(=O)c1cccc(OC(C)=O)c1,8.391
isopropyl,CC(=O)Oc1cccc(C(=O)OCC(C)C)c1,CC(=O)Oc1cccc(C(=O)[OH+]CC(C)C)c1,8.205
ethyl,CCCOC(=O)c1cccc(OC(C)=O)c1,CCC[OH+]C(=O)c1cccc(OC(C)=O)c1,8.163
tert-butyl,CC(=O)Oc1cccc(C(=O)OCC(C)(C)C)c1,CC(=O)Oc1cccc(C(=O)[OH+]CC(C)(C)C)c1,8.245
methyl,CCOC(=O)c1cccc(OC(C)=O)c1,CC[OH+]C(=O)c1cccc(OC(C)=O)c1,8.104
cyclopropyl,CC(=O)Oc1cccc(C(=O)OCC2CC2)c1,CC(=O)Oc1cccc(C(=O)[OH+]CC2CC2)c1,8.272
hydroxy,CC(=O)Oc1cccc(C(=O)OCO)c1,CC(=O)Oc1cccc(C(=O)[OH+]CO)c1,7.869
H,COC(=O)c1cccc(OC(C)=O)c1,C[OH+]C(=O)c1cccc(OC(C)=O)c1,7.960
vinyl,C=CCOC(=O)c1cccc(OC(C)=O)c1,C=CC[OH+]C(=O)c1cccc(OC(C)=O)c1,8.160
mercapto,CC(=O)Oc1cccc(C(=O)OCS)c1,CC(=O)Oc1cccc(C(=O)[OH+]CS)c1,7.988
methylsulfonyl,CC(=O)Oc1cccc(C(=O)OCS(C)(=O)=O)c1,CC(=O)Oc1cccc(C(=O)[OH+]CS(C)(=O)=O)c1,7.930
methoxycarbonyl,COC(=O)COC(=O)c1cccc(OC(C)=O)c1,COC(=O)C[OH+]C(=O)c1cccc(OC(C)=O)c1,8.272
hydroxymethyl,CC(=O)Oc1cccc(C(=O)OCCO)c1,CC(=O)Oc1cccc(C(=O)[OH+]CCO)c1,8.312
carboxy,CC(=O)Oc1cccc(C(=O)OCC(=O)O)c1,CC(=O)Oc1cccc(C(=O)[OH+]CC(=O)O)c1,8.169
ethynyl,C#CCOC(=O)c1cccc(OC(C)=O)c1,C#CC[OH+]C(=O)c1cccc(OC(C)=O)c1,7.987
formyl,CC(=O)Oc1cccc(C(=O)OCC=O)c1,CC(=O)Oc1cccc(C(=O)[OH+]CC=O)c1,8.167